Heats of reaction, computed (gas phase, 298.15 K, machine-learned potential, ±0.6 kcal/mol)

reaction: heat of reaction (kcal/mol)
[SiH3]C1C=COC1 + ClCl = [SiH3]C1C=COC1Cl + Cl: -33.6
[SiH3]C1C=COC1 + Cl = [SiH3]C1COC(Cl)C1: -16.8
[SiH3]C1C=COC1 + BrBr = [SiH3]C1COC(Br)C1Br: -29.8
[SiH3]C1C=COC1 + O = OC1COCC1[SiH3]: -7.9
OCCC1C2CCCC12 = O=CCC1C2CCCC12 + [H][H]: 17.3
OCCC1C2CCCC12 + [H][H] = OCCCC1CCCC1: -31.1
OCCC1C2CCCC12 + C = CC1C2CCCC12 + CCO: 3.5
OCCC1C2CCCC12 + [H][H] = OCCC1CCCCC1: -37.1
O=C(CCF)NCBr + C = CC(=O)NCBr + CCF: 2.3
O=C(CCF)NCBr + N = NCNC(=O)CCF + Br: 2.0
O=C(CCF)NCBr + O = NCBr + O=C(O)CCF: 2.6
O=C(CCF)NCBr + ClCl = O=C(NCBr)C(Cl)CF + Cl: -26.3
OCOCF + ClCl = OCOC(F)Cl + Cl: -30.7
OCOCF + ClCl = OC(Cl)OCF + Cl: -32.4
OCOCF = O=COCF + [H][H]: 7.0